## Conformers, computed (gas phase, atoms numbered as in the SMILES, hydrogens last, machine-learned potential, ±0.1 kcal/mol)

### C#CC[C@H](OC)N1CCC[C@@H]1Cl

conformer: shape | ΔE (kcal/mol)
1: C2-C3-C4-O5 -158°; C3-C4-O5-C6 91°; C3-C4-N7-C8 -59° | 0.00
2: C2-C3-C4-O5 65°; C3-C4-O5-C6 89°; C3-C4-N7-C8 -54° | 0.10
3: C2-C3-C4-O5 -176°; C3-C4-O5-C6 85°; C3-C4-N7-C8 -178° | 0.68
4: C2-C3-C4-O5 -178°; C3-C4-O5-C6 81°; C3-C4-N7-C8 46° | 1.29
5: C2-C3-C4-O5 -70°; C3-C4-O5-C6 166°; C3-C4-N7-C8 -80° | 1.96

### COC(=O)[C@]1(F)CSC[C@@H](Br)C1

1: C1-O2-C3-O4 0°; O2-C3-C5-F6 68°; C3 on C5 axial; F6 on C5 equatorial; Br11 on C10 equatorial | 0.00
2: C1-O2-C3-O4 0°; O2-C3-C5-F6 -105°; C3 on C5 axial; F6 on C5 equatorial; Br11 on C10 equatorial | 1.00
3: C1-O2-C3-O4 0°; O2-C3-C5-F6 1°; C3 on C5 equatorial; F6 on C5 axial; Br11 on C10 axial | 5.81
4: C1-O2-C3-O4 0°; O2-C3-C5-F6 11° | 6.71

### C#CC[C@H]1CC[C@H](CC)C1

1: C2-C3-C4-C5 -62°; C6-C7-C8-C9 178° | 0.00
2: C2-C3-C4-C5 -62°; C6-C7-C8-C9 63° | 0.12
3: C2-C3-C4-C5 62°; C6-C7-C8-C9 178° | 0.33
4: C2-C3-C4-C5 62°; C6-C7-C8-C9 62° | 0.36
5: C2-C3-C4-C5 178°; C6-C7-C8-C9 61° | 0.41